Computed deprotonation enthalpies of CC(=O)Oc1ccc(N)nn1 (gas phase, 298.15 K, machine-learned potential, ±2 kJ/mol):

ion formed	atom	deprotonation enthalpy (kJ/mol)
CC(=O)Oc1ccc([NH-])nn1	N	1467
[CH2-]C(=O)Oc1ccc(N)nn1	C	1497